Calculated tautomers (isolated molecules, 298.15 K, machine-learned potential, ±1.9 kJ/mol)

tautomer A	tautomer B	ΔH (A to B) (kJ/mol)	ΔG (A to B) (kJ/mol)
N=C(O)C(=O)C(O)OCO	NC(=O)C(O)C(=O)OCO	-120.6	-118.8
N=C(O)C(O)=C(O)OCO	NC(=O)C(O)C(=O)OCO	-141.6	-141.8
NC(=O)C(=O)C(O)OCO	NC(=O)C(O)C(=O)OCO	-69.2	-66.3
NC(O)=C(O)C(=O)OCO	NC(=O)C(O)C(=O)OCO	-36.3	-35.9
CC=C=C=[N+]([O-])O	CC=C=C[N+](=O)[O-]	-123.2	-119.5